Tautomers (calculated, isolated molecules, 298.15 K, machine-learned potential, ±0.4 kcal/mol):

tautomer A	tautomer B	ΔH (A to B) (kcal/mol)	ΔG (A to B) (kcal/mol)
C#CC=CC(O)C=O	C#CC=CC(O)=CO	-1.3	-0.9
C#CC=CC(O)C=O	C#CC=CC(=O)CO	-5.0	-5.2
C#CCC(O)C=CN	C#CCC(O)CC=N	-2.3	-1.9
C=CC(O)C=O	C=CC(=O)CO	-5.5	-5.7
C=CC(O)C=O	C=CC(O)=CO	0.9	0.9
C=CC(O)CC(C)=O	C=CC(O)CC(=C)O	11.9	12.7
C=CC(O)CC(C)=O	C=CC(O)C=C(C)O	10.2	10.7
C=CC(O)OC(C)=O	C=CC(O)OC(=C)O	27.7	28.1
C=CC(O)[N+](=O)[O-]	C=CC(O)=[N+]([O-])O	3.9	4.1
CC(=O)C(O)C=CC=O	C=C(O)C(=O)CCC=O	-5.0	-4.2
CC(=O)C(O)C=CC=O	C=C(O)C(O)=CC=CO	13.3	13.7
CC(=O)C(O)C=CC=O	CC(=O)C(=O)CC=CO	-3.1	-2.5
CC(=O)C(O)C=CC=O	CC(O)=C(O)C=CC=O	3.4	3.7
CC(=O)CC(O)C=CF	CC(O)=CC(O)C=CF	10.7	11.5
CC(=O)CC(O)C=CF	C=C(O)CC(O)C=CF	12.1	13.0